Calculated conformers of C[C@@H](c1cocn1)[C@@H]1[C@H]2CCC[C@@H]2COC[C@@H]1OC(F)(F)F (gas phase, atoms numbered as in the SMILES, hydrogens last, ±0.4 kJ/mol):

{"conformer": "1", "shape": "C1-C2-C3-C4 5°; C1-C2-C8-C9 60°; C16-C17-O18-C19 89°; C17-O18-C19-F20 -63°", "relative_energy_kj_per_mol": 0.00}
{"conformer": "2", "shape": "C1-C2-C3-C4 5°; C1-C2-C8-C9 55°; C16-C17-O18-C19 75°; C17-O18-C19-F20 -74°", "relative_energy_kj_per_mol": 0.49}
{"conformer": "3", "shape": "C1-C2-C3-C4 -128°; C1-C2-C8-C9 -56°; C16-C17-O18-C19 100°; C17-O18-C19-F20 62°", "relative_energy_kj_per_mol": 0.73}
{"conformer": "4", "shape": "C1-C2-C3-C4 -124°; C1-C2-C8-C9 66°; C16-C17-O18-C19 89°; C17-O18-C19-F20 177°", "relative_energy_kj_per_mol": 5.39}
{"conformer": "5", "shape": "C1-C2-C3-C4 26°; C1-C2-C8-C9 -73°; C16-C17-O18-C19 107°; C17-O18-C19-F20 -59°", "relative_energy_kj_per_mol": 11.96}